Calculated reaction enthalpies from bond strengths (isolated molecules, 298.15 K, bond dissociation enthalpies in kJ/mol, from a machine-learned potential, ±1.7 kJ/mol)

BrC1C2CC12 + [H][H] -> C1C2CC12 + Br; broken C-Br in BrC1C2CC12 304, H-H in [H][H] 435; formed C-H in C1C2CC12 421, Br-H in Br 365; ΔH 739 - 786 = -47 kJ/mol